Electron affinities of radicals (calculated, gas phase, 298.15 K, from a machine-learned potential, ±0.6 kcal/mol):

| radical | anion | electron affinity (kcal/mol) |
| --- | --- | --- |
| CC1C[C](F)C(=O)O1 | CC1C[C-](F)C(=O)O1 | 39.1 |
| [CH2]C(=O)NC1CCCC(Cc2ccccc2)C1 | [CH2-]C(=O)NC1CCCC(Cc2ccccc2)C1 | 39.9 |
| CCC1([C](O)S(C)(=O)=O)CCC(NS(=O)(=O)c2ccccc2)C1 | CCC1([C-](O)S(C)(=O)=O)CCC(NS(=O)(=O)c2ccccc2)C1 | 44.2 |
| CC(=O)[N]C1CCCC(Cc2ccccc2)C1 | CC(=O)[N-]C1CCCC(Cc2ccccc2)C1 | 66.0 |
| [CH2]S(=O)(=O)C(O)C1(CC)CCC(NS(=O)(=O)c2ccccc2)C1 | [CH2-]S(=O)(=O)C(O)C1(CC)CCC(NS(=O)(=O)c2ccccc2)C1 | 70.6 |
| [O]B(O)C1CCC(Cl)CC1 | [O-]B(O)C1CCC(Cl)CC1 | 75.9 |
| CCC1(C(O)S(C)(=O)=O)CCC([N]S(=O)(=O)c2ccccc2)C1 | CCC1(C(O)S(C)(=O)=O)CCC([N-]S(=O)(=O)c2ccccc2)C1 | 80.6 |
| CCC1(C([O])S(C)(=O)=O)CCC(NS(=O)(=O)c2ccccc2)C1 | CCC1(C([O-])S(C)(=O)=O)CCC(NS(=O)(=O)c2ccccc2)C1 | 90.0 |
| COC(=O)c1ncc(C([O])=O)cn1 | COC(=O)c1ncc(C(=O)[O-])cn1 | 98.8 |